Computed reaction enthalpies from bond strengths (isolated molecules, 298.15 K, bond dissociation enthalpies in kJ/mol, machine-learned potential, ±1.8 kJ/mol)

CC=CC(N)=O + hydrogen chloride (Cl) → NC(=O)C=CCCl + hydrogen ([H][H]): ΔH 72.7 kJ/mol
  broken: C-H in CC=CC(N)=O 359.5, Cl-H in hydrogen chloride (Cl) 431.1
  formed: C-Cl in NC(=O)C=CCCl 282.5, H-H in hydrogen ([H][H]) 435.4